Conformers, calculated (gas phase, atoms numbered as in the SMILES, hydrogens last, from a machine-learned potential, ±0.1 kcal/mol):

**C[S@](=O)[C@H](N)C[Si](C)(C)C**

{"conformer": "1", "shape": "C1-S2-C4-N5 70°; S2-C4-N5-H15 -78°; S2-C4-C6-Si7 -170°; C4-C6-Si7-C8 -81°", "energy_above_the_lowest_kcal_per_mol": 0.00}
{"conformer": "2", "shape": "C1-S2-C4-N5 179°; S2-C4-N5-H15 -61°; S2-C4-C6-Si7 171°; C4-C6-Si7-C8 161°", "energy_above_the_lowest_kcal_per_mol": 1.09}
{"conformer": "3", "shape": "C1-S2-C4-N5 69°; S2-C4-N5-H15 40°; S2-C4-C6-Si7 -58°; C4-C6-Si7-C8 -158°", "energy_above_the_lowest_kcal_per_mol": 1.14}
{"conformer": "4", "shape": "C1-S2-C4-N5 -69°; S2-C4-N5-H15 -63°; S2-C4-C6-Si7 -173°; C4-C6-Si7-C8 39°", "energy_above_the_lowest_kcal_per_mol": 1.92}
{"conformer": "5", "shape": "C1-S2-C4-N5 177°; S2-C4-N5-H15 59°; S2-C4-C6-Si7 58°; C4-C6-Si7-C8 155°", "energy_above_the_lowest_kcal_per_mol": 2.48}

**C[S@](=O)[C@@H](N)Cc1ccc(C(F)(F)F)cc1**

{"conformer": "1", "shape": "C1-S2-C4-N5 65°; S2-C4-N5-H21 46°; S2-C4-C6-C7 62°; C4-C6-C7-C8 77°; C9-C10-C11-F12 -36°", "energy_above_the_lowest_kcal_per_mol": 0.00}
{"conformer": "2", "shape": "C1-S2-C4-N5 63°; S2-C4-N5-H21 53°; S2-C4-C6-C7 180°; C4-C6-C7-C8 -80°; C9-C10-C11-F12 -85°", "energy_above_the_lowest_kcal_per_mol": 0.99}
{"conformer": "3", "shape": "C1-S2-C4-N5 61°; S2-C4-N5-H21 52°; S2-C4-C6-C7 65°; C4-C6-C7-C8 -103°; C9-C10-C11-F12 -92°", "energy_above_the_lowest_kcal_per_mol": 1.29}
{"conformer": "4", "shape": "C1-S2-C4-N5 154°; S2-C4-N5-H21 -53°; S2-C4-C6-C7 159°; C4-C6-C7-C8 -104°; C9-C10-C11-F12 156°", "energy_above_the_lowest_kcal_per_mol": 1.39}
{"conformer": "5", "shape": "C1-S2-C4-N5 -67°; S2-C4-N5-H21 -72°; S2-C4-C6-C7 165°; C4-C6-C7-C8 -77°; C9-C10-C11-F12 -151°", "energy_above_the_lowest_kcal_per_mol": 1.67}

**C[S@](=O)[C@H](N)Cc1ccc(F)cc1**

{"conformer": "1", "shape": "C1-S2-C4-N5 -75°; S2-C4-N5-H18 63°; S2-C4-C6-C7 67°; C4-C6-C7-C8 89°", "energy_above_the_lowest_kcal_per_mol": 0.00}
{"conformer": "2", "shape": "C1-S2-C4-N5 70°; S2-C4-N5-H18 42°; S2-C4-C6-C7 -53°; C4-C6-C7-C8 -63°", "energy_above_the_lowest_kcal_per_mol": 0.90}
{"conformer": "3", "shape": "C1-S2-C4-N5 70°; S2-C4-N5-H18 47°; S2-C4-C6-C7 -155°; C4-C6-C7-C8 -79°", "energy_above_the_lowest_kcal_per_mol": 1.02}
{"conformer": "4", "shape": "C1-S2-C4-N5 50°; S2-C4-N5-H18 50°; S2-C4-C6-C7 71°; C4-C6-C7-C8 -105°", "energy_above_the_lowest_kcal_per_mol": 1.50}
{"conformer": "5", "shape": "C1-S2-C4-N5 -155°; S2-C4-N5-H18 53°; S2-C4-C6-C7 -72°; C4-C6-C7-C8 110°", "energy_above_the_lowest_kcal_per_mol": 1.61}

**C[S@](=O)[C@@H](N)Cc1ccc(F)cc1**

{"conformer": "1", "shape": "C1-S2-C4-N5 65°; S2-C4-N5-H18 -73°; S2-C4-C6-C7 62°; C4-C6-C7-C8 -101°", "energy_above_the_lowest_kcal_per_mol": 0.00}
{"conformer": "2", "shape": "C1-S2-C4-N5 142°; S2-C4-N5-H18 72°; S2-C4-C6-C7 60°; C4-C6-C7-C8 77°; hydrogen bond N5-H···O3 2.26 Å", "energy_above_the_lowest_kcal_per_mol": 0.05}
{"conformer": "3", "shape": "C1-S2-C4-N5 63°; S2-C4-N5-H18 170°; S2-C4-C6-C7 -180°; C4-C6-C7-C8 -80°", "energy_above_the_lowest_kcal_per_mol": 0.86}
{"conformer": "4", "shape": "C1-S2-C4-N5 154°; S2-C4-N5-H18 -53°; S2-C4-C6-C7 160°; C4-C6-C7-C8 75°", "energy_above_the_lowest_kcal_per_mol": 1.34}

**C[S@](=O)[C@H](N)Cc1ccc(N)cc1**

{"conformer": "1", "shape": "C1-S2-C4-N5 -75°; S2-C4-N5-H18 61°; S2-C4-C6-C7 67°; C4-C6-C7-C8 -90°; C9-C10-N11-H24 -27°", "energy_above_the_lowest_kcal_per_mol": 0.00}
{"conformer": "2", "shape": "C1-S2-C4-N5 -74°; S2-C4-N5-H18 -82°; S2-C4-C6-C7 67°; C4-C6-C7-C8 -86°; C9-C10-N11-H24 -26°", "energy_above_the_lowest_kcal_per_mol": 0.17}
{"conformer": "3", "shape": "C1-S2-C4-N5 49°; S2-C4-N5-H18 -71°; S2-C4-C6-C7 69°; C4-C6-C7-C8 -104°; C9-C10-N11-H24 -26°", "energy_above_the_lowest_kcal_per_mol": 0.85}
{"conformer": "4", "shape": "C1-S2-C4-N5 70°; S2-C4-N5-H18 46°; S2-C4-C6-C7 -155°; C4-C6-C7-C8 -78°; C9-C10-N11-H24 156°", "energy_above_the_lowest_kcal_per_mol": 0.96}
{"conformer": "5", "shape": "C1-S2-C4-N5 -158°; S2-C4-N5-H18 53°; S2-C4-C6-C7 -71°; C4-C6-C7-C8 111°; C9-C10-N11-H24 156°", "energy_above_the_lowest_kcal_per_mol": 1.49}

**C[S@](=O)[C@@H](N)Cc1ccc(N)cc1**

{"conformer": "1", "shape": "C1-S2-C4-N5 143°; S2-C4-N5-H18 73°; S2-C4-C6-C7 61°; C4-C6-C7-C8 -101°; C9-C10-N11-H24 -26°; hydrogen bond N5-H···O3 2.26 Å", "energy_above_the_lowest_kcal_per_mol": 0.00}
{"conformer": "2", "shape": "C1-S2-C4-N5 157°; S2-C4-N5-H18 70°; S2-C4-C6-C7 -71°; C4-C6-C7-C8 -90°; C9-C10-N11-H24 157°", "energy_above_the_lowest_kcal_per_mol": 0.90}
{"conformer": "3", "shape": "C1-S2-C4-N5 63°; S2-C4-N5-H18 168°; S2-C4-C6-C7 -180°; C4-C6-C7-C8 99°; C9-C10-N11-H24 -26°", "energy_above_the_lowest_kcal_per_mol": 1.22}
{"conformer": "4", "shape": "C1-S2-C4-N5 154°; S2-C4-N5-H18 66°; S2-C4-C6-C7 158°; C4-C6-C7-C8 73°; C9-C10-N11-H24 -27°", "energy_above_the_lowest_kcal_per_mol": 1.89}